Calculated positions (pm), relaxed positions (pm), forces (nN, ±0.014) and work on the way back, half of force times distance (zJ), distorted molecules. Atoms in the order of the SMILES, hydrogens last

## CC(=O)N[C@@H]1NC(=O)[C@H]1Oc1ccccc1

atom  x (pm)  y (pm)  z (pm)  x0 (pm)  y0 (pm)  z0 (pm)  Fx (nN)  Fy (nN)  Fz (nN)  work (zJ)
C1    -294.7  -190.6  340.1   -294.6   -191.2   348.9    -4.284   -4.959   6.562    30
C2    -162.0  -182.0  311.1   -150.1   -170.9   311.9    15.595   4.960    -3.854   119
O3    -57.4   -210.6  374.0   -57.9    -210.5   381.0    -3.270   -2.800   2.257    9
N4    -119.5  -105.6  202.8   -126.3   -103.9   195.3    -12.329  1.874    -3.279   56
C5    14.2    -81.6   167.6   9.0      -73.9    159.4    -5.567   10.258   -3.127   67
N6    66.5    28.0    238.2   76.2     27.2     240.9    2.417    0.908    -1.157   10
C7    105.9   112.3   120.6   112.1    107.4    136.4    -3.766   -8.086   9.745    85
O8    175.8   200.9   132.3   181.1    205.3    126.7    5.842    8.566    -2.080   40
C9    25.6    29.8    32.5    27.9     20.1     38.7     -3.273   -3.659   1.025    17
O10   86.8    -33.5   -66.7   91.6     -42.2    -68.6    3.327    -1.898   -6.696   23
C11   113.6   30.1    -197.4  98.8     29.8     -185.6   -2.942   8.528    20.524   142
C12   102.9   -32.3   -301.0  107.5    -44.8    -302.7   -1.794   -23.563  -3.462   146
C13   115.5   24.7    -412.7  116.5    20.6     -424.7   1.501    3.408    -19.607  111
C14   116.6   159.0   -428.6  116.2    159.7    -430.2   0.039    2.936    1.735    0
C15   105.9   230.2   -306.5  108.1    232.7    -312.5   0.647    11.434   -12.172  52
C16   106.3   169.9   -197.0  100.0    168.7    -189.0   -0.188   -1.417   15.466   63
H17   -359.2  -169.9  265.2   -362.9   -165.2   268.4    -2.921   1.385    -3.859   2
H18   -313.1  -127.8  427.2   -316.9   -130.1   436.2    -0.390   -0.260   0.062    1
H19   -310.8  -298.6  369.1   -308.8   -295.2   376.5    -0.323   1.820    0.070    3
H20   -204.2  -49.7   153.9   -201.6   -56.2    149.2    4.801    -2.553   1.856    10
H21   49.5    -172.8  158.4   66.2     -165.8   151.0    5.294    -6.236   -0.963   26
H22   102.2   14.3    331.6   109.1    21.4     335.8    0.504    0.888    0.023    5
H23   -70.6   77.4    6.7     -64.1    70.1     7.1      0.096    -0.389   0.077    2
H24   86.2    -171.7  -294.8  106.8    -152.7   -296.3   0.937    7.200    -0.151   78
H25   124.7   -19.2   -524.6  123.2    -37.3    -515.8   -0.592   -0.256   4.931    24
H26   125.2   211.5   -523.8  123.0    210.4    -525.4   -0.094   -0.660   0.544    0
H27   104.6   348.0   -312.8  109.7    340.8    -315.5   -0.207   -3.985   0.396    13
H28   94.3    235.8   -90.8   99.7     226.1    -97.5    0.938    -3.442   -4.871   36

Sum of the work: 1170 zJ. Energy above the relaxed shape: 1213 zJ

## C[Si](C)(C)/N=C\C=C\c1cccs1

atom  x (pm)  y (pm)  z (pm)  x0 (pm)  y0 (pm)  z0 (pm)  Fx (nN)  Fy (nN)  Fz (nN)  work (zJ)
C1    407.6   -93.8   -136.9  409.8    -99.6    -141.0   -2.611   -5.242   -4.383   21
Si2   233.4   -47.1   -103.4  235.4    -47.1    -103.6   -1.169   0.830    0.488    -1
C3    222.8   141.5   -110.1  224.2    139.3    -110.3   -1.921   -3.254   0.659    2
C4    113.1   -123.9  -229.7  119.5    -125.1   -227.7   5.265    -3.417   0.511    19
N5    195.5   -99.9   61.4    200.8    -104.7   57.6     6.832    -0.464   -5.852   30
C6    94.4    -86.2   125.4   94.5     -93.2    126.4    -5.938   -1.608   7.551    9
C7    -31.5   -24.8   91.4    -30.3    -27.4    88.4     -3.348   3.130    -1.585   -4
C8    -141.3  -13.6   174.5   -134.6   -23.5    173.4    7.880    -5.836   2.582    54
C9    -267.2  32.8    149.5   -263.1   37.8     149.1    -2.370   2.378    -1.031   1
C10   -367.3  35.3    243.6   -369.4   41.6     236.2    -2.514   6.349    -12.287  68
C11   -478.0  108.3   180.5   -482.3   109.2    183.5    -2.199   -0.783   2.565    8
C12   -460.9  154.2   51.3    -460.2   155.8    57.0     1.703    -2.440   4.949    13
S13   -307.3  117.3   -2.5    -302.7   118.1    1.5      2.386    -1.521   0.949    7
H14   422.8   -206.3  -134.8  419.5    -208.0   -134.3   -0.787   1.638    0.031    0
H15   438.8   -67.8   -238.0  440.6    -68.6    -240.9   -0.164   0.424    -0.129   0
H16   477.6   -61.2   -73.4   479.1    -55.8    -69.1    3.890    2.689    4.144    19
H17   281.0   181.6   -33.5   286.8    184.2    -33.1    1.665    1.268    1.983    7
H18   257.6   172.6   -202.8  259.2    176.0    -207.0   1.133    1.246    -2.795   9
H19   121.6   174.9   -97.5   122.3    175.4    -95.9    -0.853   0.378    0.075    0
H20   15.9    -94.9   -210.0  16.4     -92.1    -215.2   -3.207   0.915    -0.037   1
H21   123.2   -236.8  -218.1  121.2    -233.8   -218.7   -0.612   1.942    0.085    3
H22   149.5   -107.9  -331.8  150.4    -99.9    -329.4   -0.701   0.647    0.235    3
H23   92.2    -136.5  230.1   92.3     -136.6   227.1    -0.304   1.328    -1.736   3
H24   -39.6   27.9    -8.2    -37.1    18.2     -9.7     0.331    -1.164   1.531    5
H25   -124.6  -70.4   276.7   -123.6   -70.4    270.7    -0.870   2.109    -2.989   9
H26   -370.7  -10.0   329.2   -365.4   -3.1     334.4    0.043    -3.737   7.683    7
H27   -573.0  119.1   237.5   -575.3   122.7    236.6    1.174    0.211    -1.146   0
H28   -522.1  212.7   -5.3    -527.9   210.5    -6.3     -2.738   1.987    -2.050   7

Sum of the work: 299 zJ. Energy above the relaxed shape: 296 zJ